Calculated positions (Å), molecules relaxed and distorted. Atoms in the order of the SMILES, hydrogens last

CO/C(CCCl)=N\Cc1ccc(F)cc1

Relaxed:
| atom | x (Å) | y (Å) | z (Å) |
| --- | --- | --- | --- |
| C1 | -1.942 | 3.378 | 0.817 |
| O2 | -1.465 | 2.037 | 0.761 |
| C3 | -0.417 | 1.734 | -0.049 |
| C4 | 0.218 | 2.836 | -0.849 |
| C5 | 1.370 | 2.316 | -1.680 |
| Cl6 | 2.092 | 3.664 | -2.609 |
| N7 | 0.016 | 0.547 | -0.127 |
| C8 | -0.655 | -0.459 | 0.680 |
| C9 | -0.048 | -1.828 | 0.499 |
| C10 | 0.818 | -2.123 | -0.550 |
| C11 | 1.330 | -3.408 | -0.712 |
| C12 | 0.963 | -4.387 | 0.189 |
| F13 | 1.454 | -5.631 | 0.039 |
| C14 | 0.109 | -4.131 | 1.247 |
| C15 | -0.391 | -2.843 | 1.393 |
| H16 | -1.178 | 4.057 | 1.191 |
| H17 | -2.776 | 3.360 | 1.509 |
| H18 | -2.292 | 3.717 | -0.157 |
| H19 | -0.525 | 3.297 | -1.503 |
| H20 | 0.575 | 3.622 | -0.183 |
| H21 | 2.151 | 1.893 | -1.062 |
| H22 | 1.043 | 1.570 | -2.395 |
| H23 | -1.716 | -0.498 | 0.416 |
| H24 | -0.619 | -0.182 | 1.738 |
| H25 | 1.094 | -1.338 | -1.237 |
| H26 | 2.003 | -3.651 | -1.521 |
| H27 | -0.149 | -4.923 | 1.934 |
| H28 | -1.059 | -2.626 | 2.217 |

6518 meV higher:
| atom | x (Å) | y (Å) | z (Å) |
| --- | --- | --- | --- |
| C1 | -1.842 | 3.243 | 0.914 |
| O2 | -1.409 | 1.938 | 0.938 |
| C3 | -0.456 | 1.700 | 0.007 |
| C4 | 0.163 | 2.823 | -0.741 |
| C5 | 1.379 | 2.375 | -1.857 |
| Cl6 | 2.180 | 3.788 | -2.696 |
| N7 | 0.130 | 0.656 | 0.012 |
| C8 | -0.686 | -0.495 | 0.665 |
| C9 | -0.084 | -1.976 | 0.511 |
| C10 | 0.794 | -2.084 | -0.585 |
| C11 | 1.183 | -3.429 | -0.795 |
| C12 | 0.971 | -4.392 | 0.230 |
| F13 | 1.473 | -5.748 | -0.094 |
| C14 | 0.218 | -4.131 | 1.322 |
| C15 | -0.199 | -2.827 | 1.447 |
| H16 | -1.183 | 4.155 | 1.226 |
| H17 | -2.861 | 3.443 | 1.722 |
| H18 | -2.229 | 3.692 | -0.071 |
| H19 | -0.542 | 3.422 | -1.560 |
| H20 | 0.582 | 3.637 | -0.059 |
| H21 | 2.159 | 1.960 | -0.954 |
| H22 | 1.043 | 1.674 | -2.334 |
| H23 | -1.868 | -0.480 | 0.358 |
| H24 | -0.503 | -0.183 | 1.594 |
| H25 | 1.007 | -1.372 | -1.336 |
| H26 | 2.025 | -3.547 | -1.450 |
| H27 | -0.112 | -4.959 | 1.862 |
| H28 | -1.050 | -2.821 | 2.081 |

C#CC=C=CCC1CC1

534 meV higher:
| atom | x (Å) | y (Å) | z (Å) |
| --- | --- | --- | --- |
| C1 | 3.730 | 1.862 | -2.204 |
| C2 | 2.542 | 2.147 | -1.833 |
| C3 | 1.291 | 2.505 | -1.444 |
| C4 | 0.348 | 1.609 | -1.059 |
| C5 | -0.574 | 0.737 | -0.665 |
| C6 | -0.681 | 0.247 | 0.726 |
| C7 | -0.492 | -1.216 | 0.843 |
| C8 | -1.173 | -1.980 | 1.949 |
| C9 | -1.655 | -2.143 | 0.548 |
| H10 | 4.663 | 1.590 | -2.549 |
| H11 | 1.071 | 3.559 | -1.405 |
| H12 | -1.184 | 0.332 | -1.414 |
| H13 | -0.019 | 0.784 | 1.390 |
| H14 | -1.698 | 0.527 | 1.127 |
| H15 | 0.459 | -1.567 | 0.550 |
| H16 | -0.664 | -2.802 | 2.387 |
| H17 | -1.808 | -1.397 | 2.647 |
| H18 | -1.440 | -3.032 | 0.028 |
| H19 | -2.627 | -1.703 | 0.297 |

Relaxed:
| atom | x (Å) | y (Å) | z (Å) |
| --- | --- | --- | --- |
| C1 | 3.691 | 1.836 | -2.201 |
| C2 | 2.575 | 2.118 | -1.838 |
| C3 | 1.264 | 2.491 | -1.416 |
| C4 | 0.352 | 1.615 | -1.047 |
| C5 | -0.551 | 0.756 | -0.664 |
| C6 | -0.708 | 0.271 | 0.754 |
| C7 | -0.508 | -1.219 | 0.855 |
| C8 | -1.182 | -1.980 | 1.957 |
| C9 | -1.655 | -2.133 | 0.536 |
| H10 | 4.668 | 1.576 | -2.523 |
| H11 | 1.022 | 3.547 | -1.409 |
| H12 | -1.217 | 0.332 | -1.410 |
| H13 | -0.005 | 0.798 | 1.399 |
| H14 | -1.716 | 0.513 | 1.103 |
| H15 | 0.475 | -1.565 | 0.560 |
| H16 | -0.652 | -2.805 | 2.406 |
| H17 | -1.809 | -1.419 | 2.635 |
| H18 | -1.447 | -3.063 | 0.031 |
| H19 | -2.597 | -1.673 | 0.272 |

O=C1NC(=O)[C@H](C(F)F)[C@H]1Br

Relaxed:
| atom | x (Å) | y (Å) | z (Å) |
| --- | --- | --- | --- |
| O1 | 0.905 | -2.303 | -1.531 |
| C2 | 0.742 | -1.364 | -0.805 |
| N3 | 1.027 | -1.330 | 0.552 |
| C4 | 0.663 | -0.166 | 1.195 |
| O5 | 0.791 | 0.069 | 2.366 |
| C6 | 0.031 | 0.749 | 0.152 |
| C7 | -1.420 | 0.975 | 0.521 |
| F8 | -1.999 | 1.790 | -0.390 |
| F9 | -2.086 | -0.210 | 0.479 |
| C10 | 0.192 | 0.010 | -1.173 |
| Br11 | 1.469 | 0.875 | -2.344 |
| H12 | 1.419 | -2.119 | 1.040 |
| H13 | 0.536 | 1.711 | 0.167 |
| H14 | -1.541 | 1.404 | 1.513 |
| H15 | -0.727 | -0.089 | -1.742 |

7354 meV higher:
| atom | x (Å) | y (Å) | z (Å) |
| --- | --- | --- | --- |
| O1 | 0.771 | -2.281 | -1.492 |
| C2 | 0.724 | -1.445 | -0.661 |
| N3 | 0.997 | -1.364 | 0.450 |
| C4 | 0.604 | -0.300 | 1.091 |
| O5 | 0.856 | -0.041 | 2.287 |
| C6 | -0.031 | 0.814 | 0.400 |
| C7 | -1.406 | 0.811 | 0.428 |
| F8 | -2.120 | 1.861 | -0.397 |
| F9 | -2.144 | -0.168 | 0.487 |
| C10 | 0.070 | 0.185 | -1.050 |
| Br11 | 1.533 | 0.879 | -2.278 |
| H12 | 1.327 | -2.147 | 1.188 |
| H13 | 0.610 | 1.791 | 0.030 |
| H14 | -1.611 | 1.378 | 1.620 |
| H15 | -0.708 | -0.144 | -1.867 |

C/C(=C/P(C)C)C1CC1

9563 meV higher:
| atom | x (Å) | y (Å) | z (Å) |
| --- | --- | --- | --- |
| C1 | 0.939 | -0.565 | -1.953 |
| C2 | 0.317 | -0.099 | -0.944 |
| C3 | 0.955 | 0.107 | 0.253 |
| P4 | 0.322 | 0.694 | 1.741 |
| C5 | 1.763 | 1.007 | 3.063 |
| C6 | -0.473 | -0.836 | 2.600 |
| C7 | -1.145 | 0.621 | -1.164 |
| C8 | -1.903 | 0.897 | -2.482 |
| C9 | -2.029 | -0.412 | -1.679 |
| H10 | 1.423 | 0.328 | -2.685 |
| H11 | 2.064 | -0.912 | -1.799 |
| H12 | 0.447 | -1.411 | -2.556 |
| H13 | 2.209 | -0.124 | 0.404 |
| H14 | 2.384 | -0.114 | 2.773 |
| H15 | 1.410 | 1.197 | 3.977 |
| H16 | 2.366 | 1.725 | 2.701 |
| H17 | 0.315 | -1.468 | 2.633 |
| H18 | -0.846 | -0.418 | 3.556 |
| H19 | -1.232 | -1.245 | 1.771 |
| H20 | -1.513 | 1.008 | -0.417 |
| H21 | -0.751 | 0.633 | -3.305 |
| H22 | -2.318 | 1.616 | -2.377 |
| H23 | -3.006 | -0.457 | -1.245 |
| H24 | -1.583 | -1.421 | -2.135 |

Relaxed:
| atom | x (Å) | y (Å) | z (Å) |
| --- | --- | --- | --- |
| C1 | 1.100 | -0.532 | -2.091 |
| C2 | 0.383 | 0.036 | -0.899 |
| C3 | 0.992 | 0.115 | 0.296 |
| P4 | 0.230 | 0.767 | 1.810 |
| C5 | 1.736 | 0.861 | 2.857 |
| C6 | -0.496 | -0.787 | 2.481 |
| C7 | -1.016 | 0.491 | -1.082 |
| C8 | -1.582 | 0.795 | -2.447 |
| C9 | -2.041 | -0.427 | -1.713 |
| H10 | 1.277 | 0.243 | -2.838 |
| H11 | 2.059 | -0.950 | -1.797 |
| H12 | 0.517 | -1.319 | -2.574 |
| H13 | 2.013 | -0.253 | 0.375 |
| H14 | 2.307 | -0.068 | 2.831 |
| H15 | 1.446 | 1.069 | 3.887 |
| H16 | 2.369 | 1.679 | 2.513 |
| H17 | 0.236 | -1.595 | 2.521 |
| H18 | -0.885 | -0.603 | 3.483 |
| H19 | -1.325 | -1.092 | 1.842 |
| H20 | -1.392 | 1.106 | -0.275 |
| H21 | -0.944 | 0.652 | -3.304 |
| H22 | -2.262 | 1.629 | -2.521 |
| H23 | -3.030 | -0.429 | -1.283 |
| H24 | -1.696 | -1.386 | -2.071 |